# Bonds broken and formed (computed, isolated molecules, 298.15 K, bond dissociation enthalpies in kcal/mol, from a machine-learned potential, ±0.5 kcal/mol)

C=CC(F)CP(C)C + methane (C) -> fluoromethane (CF) + C=CCCP(C)C
Broken: F-C in C=CC(F)CP(C)C 98.1, C-H in methane (C) 104.7
Formed: F-C in fluoromethane (CF) 110.3, C-H in C=CCCP(C)C 83.5
ΔH = 202.8 - 193.8 = 9.0 kcal/mol